**Isomers of C9H13NO (calculated, isolated molecules, 298.15 K, ±2 kJ/mol)**

isomer                   ΔH relative to the lowest isomer listed (kJ/mol)
CC(C)(C)c1ccnc(O)c1      0
NCCCc1cccc(O)c1          46
Cc1c(O)cccc1N(C)C        81
C=CC[C@@H](CCC#N)C(C)=O  120
C=C/C=C(/C(N)=O)C1CCC1   163
C=CCC(=O)N(C)CC#CC       255